Reaction thermochemistry, computed (isolated molecules, 298.15 K, from a machine-learned potential, ±3 kJ/mol):

reaction: type; heat of reaction (kJ/mol); Gibbs energy of reaction (kJ/mol)
NC(=O)c1cccc(Cl)c1 + nitric acid, O[N+](=O)[O-] = NC(=O)c1cccc(Cl)c1[N+](=O)[O-] + water, O: nitration of the aromatic ring with nitric acid; -89; -83
NC(=O)c1cccc(Cl)c1 + water, O = ammonia, N + O=C(O)c1cccc(Cl)c1: hydrolysis of the C(=O)-N bond; 0; 1
NC(=O)c1cccc(Cl)c1 + chlorine, ClCl = NC(=O)c1cc(Cl)cc(Cl)c1 + hydrogen chloride, Cl: chlorination of the aromatic ring; -118; -116
NC(=O)c1cccc(Cl)c1 + nitric acid, O[N+](=O)[O-] = NC(=O)c1ccc([N+](=O)[O-])c(Cl)c1 + water, O: nitration of the aromatic ring with nitric acid; -94; -88
NC(=O)c1cccc(Cl)c1 + chlorine, ClCl = NC(=O)c1ccc(Cl)c(Cl)c1 + hydrogen chloride, Cl: chlorination of the aromatic ring; -113; -111
NC(=O)c1cccc(Cl)c1 + methane, C = Cc1cccc(Cl)c1 + formamide, NC=O: exchange of groups with methane; 31; 18
NC(=O)c1cccc(O)c1 + methane, C = Cc1cccc(O)c1 + formamide, NC=O: exchange of groups with methane; 36; 23
NC(=O)c1cccc(O)c1 + nitric acid, O[N+](=O)[O-] = NC(=O)c1cc(O)cc([N+](=O)[O-])c1 + water, O: nitration of the aromatic ring with nitric acid; -123; -118
NC(=O)c1cccc(O)c1 + nitric acid, O[N+](=O)[O-] = NC(=O)c1cccc(O)c1[N+](=O)[O-] + water, O: nitration of the aromatic ring with nitric acid; -112; -103
NC(=O)c1cccc(O)c1 + water, O = ammonia, N + O=C(O)c1cccc(O)c1: hydrolysis of the C(=O)-N bond; 1; 1
NC(=O)c1cccc(O)c1 + chlorine, ClCl = NC(=O)c1cc(O)ccc1Cl + hydrogen chloride, Cl: chlorination of the aromatic ring; -111; -108
NC(=O)c1cccc(O)c1 + chlorine, ClCl = NC(=O)c1ccc(Cl)c(O)c1 + hydrogen chloride, Cl: chlorination of the aromatic ring; -125; -122
NC(=O)c1cccc([N+](=O)[O-])c1 + 3 hydrogen, [H][H] = NC(=O)c1cccc(N)c1 + 2 water, O: reduction of the nitro group with hydrogen; -463; -449
NC(=O)c1cccc([N+](=O)[O-])c1 + nitric acid, O[N+](=O)[O-] = NC(=O)c1cc([N+](=O)[O-])cc([N+](=O)[O-])c1 + water, O: nitration of the aromatic ring with nitric acid; -110; -104
NC(=O)c1cccc([N+](=O)[O-])c1 + chlorine, ClCl = NC(=O)c1ccc(Cl)c([N+](=O)[O-])c1 + hydrogen chloride, Cl: chlorination of the aromatic ring; -92; -90
NC(=O)c1cccc([N+](=O)[O-])c1 + methane, C = Cc1cccc([N+](=O)[O-])c1 + formamide, NC=O: exchange of groups with methane; 30; 17
NC(=O)c1cccc([N+](=O)[O-])c1 + water, O = ammonia, N + O=C(O)c1cccc([N+](=O)[O-])c1: hydrolysis of the C(=O)-N bond; 2; 3
NC(=O)c1cccc([N+](=O)[O-])c1 + chlorine, ClCl = NC(=O)c1cc([N+](=O)[O-])ccc1Cl + hydrogen chloride, Cl: chlorination of the aromatic ring; -106; -103
NC(=O)c1cccc([N+](=O)[O-])c1 + nitric acid, O[N+](=O)[O-] = NC(=O)c1ccc([N+](=O)[O-])c([N+](=O)[O-])c1 + water, O: nitration of the aromatic ring with nitric acid; -76; -70
NCc1cccc(-c2ccccc2)c1 + methane, C = methylamine, CN + Cc1cccc(-c2ccccc2)c1: exchange of groups with methane; 17; 6
NCc1cccc(-c2ccccc2)c1 + chlorine, ClCl = NCc1cc(-c2ccccc2)ccc1Cl + hydrogen chloride, Cl: chlorination of the aromatic ring; -127; -123
NCc1cccc(-c2ccccc2)c1 + chlorine, ClCl = NCc1cccc(-c2ccc(Cl)cc2)c1 + hydrogen chloride, Cl: chlorination of the aromatic ring; -124; -122
NCc1cccc(-c2ccccc2)c1 + chlorine, ClCl = NC(Cl)c1cccc(-c2ccccc2)c1 + hydrogen chloride, Cl: chlorination of a saturated carbon; -143; -139
NCc1cccc(-c2ccccc2)c1 + nitric acid, O[N+](=O)[O-] = NCc1cccc(-c2cccc([N+](=O)[O-])c2)c1 + water, O: nitration of the aromatic ring with nitric acid; -129; -122
NCc1cccc(-c2ccccc2)c1 + nitric acid, O[N+](=O)[O-] = NCc1cccc(-c2ccc([N+](=O)[O-])cc2)c1 + water, O: nitration of the aromatic ring with nitric acid; -130; -123
NCc1cccc(C=O)c1 + nitric acid, O[N+](=O)[O-] = NCc1cccc(C=O)c1[N+](=O)[O-] + water, O: nitration of the aromatic ring with nitric acid; -101; -93
NCc1cccc(C=O)c1 + methylamine, CN = CN=Cc1cccc(CN)c1 + water, O: imine formation with methylamine; -21; -16
NCc1cccc(C=O)c1 + methane, C = formaldehyde, C=O + Cc1cccc(CN)c1: exchange of groups with methane; 54; 45
NCc1cccc(C=O)c1 + hydrogen, [H][H] = NCc1cccc(CO)c1: hydrogenation of the C=O bond; -56; -22
NCc1cccc(C=O)c1 + methanol, CO = COC(O)c1cccc(CN)c1: addition of methanol to the carbonyl group; -33; 20
NCc1cccc(C=O)c1 + water, O = NCc1cccc(C(O)O)c1: hydration of the carbonyl group; -12; 35
NCc1cccc(C=O)c1 + nitric acid, O[N+](=O)[O-] = NCc1cc(C=O)cc([N+](=O)[O-])c1 + water, O: nitration of the aromatic ring with nitric acid; -123; -117
NCc1cccc(C=O)c1 + hydrogen peroxide, OO = NCc1cccc(C(=O)O)c1 + water, O: oxidation of the C(=O)-H group with hydrogen peroxide; -365; -359
NCc1cccc(Cc2ccccc2)c1 + chlorine, ClCl = NCc1cccc(C(Cl)c2ccccc2)c1 + hydrogen chloride, Cl: chlorination of a saturated carbon; -117; -114
NCc1cccc(Cc2ccccc2)c1 + nitric acid, O[N+](=O)[O-] = NCc1cccc(Cc2ccccc2)c1[N+](=O)[O-] + water, O: nitration of the aromatic ring with nitric acid; -121; -110
NCc1cccc(Cc2ccccc2)c1 + chlorine, ClCl = NCc1cc(Cc2ccccc2)ccc1Cl + hydrogen chloride, Cl: chlorination of the aromatic ring; -126; -122
NCc1cccc(Cc2ccccc2)c1 + methane, C = Cc1cccc(CN)c1 + toluene, Cc1ccccc1: exchange of groups with methane; 11; -5
NCc1cccc(Cc2ccccc2)c1 + nitric acid, O[N+](=O)[O-] = NCc1cc(Cc2ccccc2)cc([N+](=O)[O-])c1 + water, O: nitration of the aromatic ring with nitric acid; -131; -123
NCc1cccc(Cc2ccccc2)c1 + chlorine, ClCl = NCc1ccc(Cl)c(Cc2ccccc2)c1 + hydrogen chloride, Cl: chlorination of the aromatic ring; -125; -121
NCc1cccc(Cc2ccccc2)c1 + methane, C = methylamine, CN + Cc1cccc(Cc2ccccc2)c1: exchange of groups with methane; 17; 7
NCc1cccc(Cc2ccccc2)c1 + chlorine, ClCl = NC(Cl)c1cccc(Cc2ccccc2)c1 + hydrogen chloride, Cl: chlorination of a saturated carbon; -143; -138
NCc1cccc(Cl)c1 + nitric acid, O[N+](=O)[O-] = NCc1cc(Cl)ccc1[N+](=O)[O-] + water, O: nitration of the aromatic ring with nitric acid; -117; -109
NCc1cccc(Cl)c1 + chlorine, ClCl = NC(Cl)c1cccc(Cl)c1 + hydrogen chloride, Cl: chlorination of a saturated carbon; -141; -136
NCc1cccc(Cl)c1 + chlorine, ClCl = NCc1cc(Cl)cc(Cl)c1 + hydrogen chloride, Cl: chlorination of the aromatic ring; -121; -119
NCc1cccc(Cl)c1 + chlorine, ClCl = NCc1cccc(Cl)c1Cl + hydrogen chloride, Cl: chlorination of the aromatic ring; -116; -112
NCc1cccc(Cl)c1 + methane, C = methylamine, CN + Cc1cccc(Cl)c1: exchange of groups with methane; 17; 7
NCc1cccc(Cl)c1 + nitric acid, O[N+](=O)[O-] = NCc1cc(Cl)cc([N+](=O)[O-])c1 + water, O: nitration of the aromatic ring with nitric acid; -123; -117
NCc1cccc(F)c1 + methane, C = methylamine, CN + Cc1cccc(F)c1: exchange of groups with methane; 17; 7
NCc1cccc(F)c1 + nitric acid, O[N+](=O)[O-] = NCc1cc(F)cc([N+](=O)[O-])c1 + water, O: nitration of the aromatic ring with nitric acid; -124; -118
NCc1cccc(F)c1 + nitric acid, O[N+](=O)[O-] = NCc1cccc(F)c1[N+](=O)[O-] + water, O: nitration of the aromatic ring with nitric acid; -97; -90
NCc1cccc(F)c1 + chlorine, ClCl = NC(Cl)c1cccc(F)c1 + hydrogen chloride, Cl: chlorination of a saturated carbon; -139; -136
NCc1cccc(F)c1 + chlorine, ClCl = NCc1cc(F)ccc1Cl + hydrogen chloride, Cl: chlorination of the aromatic ring; -122; -118
NCc1cccc(F)c1 + chlorine, ClCl = NCc1cccc(F)c1Cl + hydrogen chloride, Cl: chlorination of the aromatic ring; -114; -110
NCc1cccc(N)c1 + methane, C = methylamine, CN + Cc1cccc(N)c1: exchange of groups with methane; 17; 7
NCc1cccc(N)c1 + nitric acid, O[N+](=O)[O-] = NCc1cc(N)cc([N+](=O)[O-])c1 + water, O: nitration of the aromatic ring with nitric acid; -133; -127
NCc1cccc(N)c1 + nitric acid, O[N+](=O)[O-] = NCc1ccc([N+](=O)[O-])c(N)c1 + water, O: nitration of the aromatic ring with nitric acid; -137; -131
NCc1cccc(N)c1 + chlorine, ClCl = Nc1cccc(C(N)Cl)c1 + hydrogen chloride, Cl: chlorination of a saturated carbon; -143; -139
NCc1cccc(N)c1 + chlorine, ClCl = NCc1cc(N)ccc1Cl + hydrogen chloride, Cl: chlorination of the aromatic ring; -126; -122
NCc1cccc(N)c1 + chlorine, ClCl = NCc1cc(N)cc(Cl)c1 + hydrogen chloride, Cl: chlorination of the aromatic ring; -126; -123
NCc1cccc(O)c1 + nitric acid, O[N+](=O)[O-] = NCc1ccc([N+](=O)[O-])c(O)c1 + water, O: nitration of the aromatic ring with nitric acid; -143; -135
NCc1cccc(O)c1 + chlorine, ClCl = NCc1cccc(O)c1Cl + hydrogen chloride, Cl: chlorination of the aromatic ring; -130; -126
NCc1cccc(O)c1 + methane, C = methylamine, CN + Cc1cccc(O)c1: exchange of groups with methane; 18; 8
NCc1cccc(O)c1 + nitric acid, O[N+](=O)[O-] = NCc1cccc(O)c1[N+](=O)[O-] + water, O: nitration of the aromatic ring with nitric acid; -128; -117
NCc1cccc(O)c1 + chlorine, ClCl = NCc1cc(O)ccc1Cl + hydrogen chloride, Cl: chlorination of the aromatic ring; -123; -119
NCc1cccc(O)c1 + chlorine, ClCl = NC(Cl)c1cccc(O)c1 + hydrogen chloride, Cl: chlorination of a saturated carbon; -141; -136
NCc1cccc([N+](=O)[O-])c1 + nitric acid, O[N+](=O)[O-] = NCc1cc([N+](=O)[O-])cc([N+](=O)[O-])c1 + water, O: nitration of the aromatic ring with nitric acid; -118; -112
NCc1cccc([N+](=O)[O-])c1 + nitric acid, O[N+](=O)[O-] = NCc1cc([N+](=O)[O-])ccc1[N+](=O)[O-] + water, O: nitration of the aromatic ring with nitric acid; -109; -101
NCc1cccc([N+](=O)[O-])c1 + chlorine, ClCl = NCc1cc(Cl)cc([N+](=O)[O-])c1 + hydrogen chloride, Cl: chlorination of the aromatic ring; -118; -116
NCc1cccc([N+](=O)[O-])c1 + chlorine, ClCl = NC(Cl)c1cccc([N+](=O)[O-])c1 + hydrogen chloride, Cl: chlorination of a saturated carbon; -140; -135
NCc1cccc([N+](=O)[O-])c1 + chlorine, ClCl = NCc1cccc([N+](=O)[O-])c1Cl + hydrogen chloride, Cl: chlorination of the aromatic ring; -94; -91
NCc1cccc([N+](=O)[O-])c1 + methane, C = methylamine, CN + Cc1cccc([N+](=O)[O-])c1: exchange of groups with methane; 16; 6
NCc1cccc([N+](=O)[O-])c1 + 3 hydrogen, [H][H] = NCc1cccc(N)c1 + 2 water, O: reduction of the nitro group with hydrogen; -457; -443
Nc1ccc(-c2cccc(-c3cccs3)c2)cc1 + chlorine, ClCl = Nc1ccc(-c2cccc(-c3sccc3Cl)c2)cc1 + hydrogen chloride, Cl: chlorination of the aromatic ring; -115; -111
Nc1ccc(-c2cccc(-c3cccs3)c2)cc1 + nitric acid, O[N+](=O)[O-] = Nc1ccc(-c2cccc(-c3cccs3)c2)cc1[N+](=O)[O-] + water, O: nitration of the aromatic ring with nitric acid; -135; -127
Nc1ccc(-c2cccc(-c3cccs3)c2)cc1 + nitric acid, O[N+](=O)[O-] = Nc1ccc(-c2ccc([N+](=O)[O-])c(-c3cccs3)c2)cc1 + water, O: nitration of the aromatic ring with nitric acid; -107; -101
Nc1ccc(-c2cccc(-c3cccs3)c2)cc1 + chlorine, ClCl = Nc1ccc(-c2cc(-c3cccs3)ccc2Cl)cc1 + hydrogen chloride, Cl: chlorination of the aromatic ring; -116; -114